Calculated bonds broken and formed (gas phase, 298.15 K, bond dissociation enthalpies in kJ/mol, ±2 kJ/mol)

O=CC=CC=C[N+](=O)[O-] + hydrogen peroxide, OO → O=[N+]([O-])C=CO + O=CC=CO: ΔH -285 kJ/mol
  broken: C-C in O=CC=CC=C[N+](=O)[O-] 500, O-O in hydrogen peroxide, OO 210
  formed: C-O in O=[N+]([O-])C=CO 497, C-O in O=CC=CO 498